**Conformers, calculated (isolated molecules, atoms numbered as in the SMILES, hydrogens last, from a machine-learned potential, ±0.004 eV)**

CCO[C@@]1(C(=O)[C@@H]2C[C@@H]2N)CSCS[C@@H]1CCO:

conformer: shape | ΔE (eV)
1: C1-C2-O3-C4 166°; C2-O3-C4-C5 -67°; O3-C4-C5-O6 138°; C4-C5-C7-C8 -160°; C8-C9-N10-H28 -30°; O3 on C4 axial; C5 on C4 equatorial; C16 on C15 axial; hydrogen bond N10-H···O6 2.17 Å | 0.000
2: C1-C2-O3-C4 170°; C2-O3-C4-C5 -67°; O3-C4-C5-O6 -51°; C4-C5-C7-C8 -167°; C8-C9-N10-H28 -36°; O3 on C4 axial; C5 on C4 equatorial; C16 on C15 axial; hydrogen bond N10-H···O6 2.21 Å | 0.143
3: C1-C2-O3-C4 161°; C2-O3-C4-C5 -75°; O3-C4-C5-O6 7°; C4-C5-C7-C8 -160°; C8-C9-N10-H28 -42°; hydrogen bond N10-H···O6 2.19 Å; hydrogen bond O18-H···O3 1.96 Å | 0.152
4: C1-C2-O3-C4 164°; C2-O3-C4-C5 -64°; O3-C4-C5-O6 140°; C4-C5-C7-C8 -160°; C8-C9-N10-H28 -29°; hydrogen bond N10-H···O6 2.15 Å | 0.163
5: C1-C2-O3-C4 -173°; C2-O3-C4-C5 -168°; O3-C4-C5-O6 160°; C4-C5-C7-C8 -157°; C8-C9-N10-H28 -156°; hydrogen bond N10-H···O6 2.18 Å | 0.291

CCO[C@@]1(C(=O)[C@H]2C[C@@H]2N)CSCS[C@H]1CCO:

1: C1-C2-O3-C4 -176°; C2-O3-C4-C5 62°; O3-C4-C5-O6 71°; C4-C5-C7-C8 164°; C8-C9-N10-H28 -22°; O3 on C4 equatorial; C5 on C4 axial; C16 on C15 axial | 0.000
2: C1-C2-O3-C4 68°; C2-O3-C4-C5 -89°; O3-C4-C5-O6 167°; C4-C5-C7-C8 163°; C8-C9-N10-H28 87°; O3 on C4 axial; C5 on C4 equatorial; C16 on C15 equatorial; hydrogen bond N10-H···O18 2.27 Å | 0.014
3: C1-C2-O3-C4 169°; C2-O3-C4-C5 -79°; O3-C4-C5-O6 178°; C4-C5-C7-C8 163°; C8-C9-N10-H28 -16°; O3 on C4 axial; C5 on C4 equatorial; C16 on C15 equatorial | 0.027
4: C1-C2-O3-C4 170°; C2-O3-C4-C5 -62°; O3-C4-C5-O6 108°; C4-C5-C7-C8 162°; C8-C9-N10-H28 -160°; O3 on C4 equatorial; C5 on C4 axial; C16 on C15 axial | 0.051
5: C1-C2-O3-C4 168°; C2-O3-C4-C5 -72°; O3-C4-C5-O6 162°; C4-C5-C7-C8 141°; C8-C9-N10-H28 -39°; O3 on C4 axial; C5 on C4 equatorial; C16 on C15 equatorial | 0.079

CCO[C@@]1(C(=O)CSc2nonc2S(C)(=O)=O)CCC[C@H](O)C1:

1: C1-C2-O3-C4 -167°; C2-O3-C4-C5 -161°; O3-C4-C5-O6 -151°; C4-C5-C7-S8 168°; C5-C7-S8-C9 -62°; O3 on C4 equatorial; C5 on C4 axial; O22 on C21 axial; hydrogen bond O22-H···O6 1.83 Å | 0.000
2: C1-C2-O3-C4 -161°; C2-O3-C4-C5 69°; O3-C4-C5-O6 12°; C4-C5-C7-S8 -162°; C5-C7-S8-C9 -57°; O3 on C4 axial; C5 on C4 equatorial; O22 on C21 equatorial | 0.073
3: C1-C2-O3-C4 166°; C2-O3-C4-C5 -67°; O3-C4-C5-O6 149°; C4-C5-C7-S8 -128°; C5-C7-S8-C9 81°; O3 on C4 axial; C5 on C4 equatorial; O22 on C21 equatorial | 0.125
4: C1-C2-O3-C4 -109°; C2-O3-C4-C5 -66°; O3-C4-C5-O6 103°; C4-C5-C7-S8 88°; C5-C7-S8-C9 -88°; O3 on C4 equatorial; C5 on C4 axial; O22 on C21 axial | 0.157

CCO[C@@]1(C(=O)Nc2ccncc2)CSC[C@@H]1S(N)(=O)=O:

1: C1-C2-O3-C4 168°; C2-O3-C4-C5 -79°; O3-C4-C5-O6 160°; C4-C5-N7-C8 -175°; C5-N7-C8-C9 0°; hydrogen bond N7-H···O3 2.08 Å; hydrogen bond N19-H···O6 2.11 Å | 0.000
2: C1-C2-O3-C4 165°; C2-O3-C4-C5 167°; O3-C4-C5-O6 155°; C4-C5-N7-C8 -167°; C5-N7-C8-C9 166° | 0.021
3: C1-C2-O3-C4 67°; C2-O3-C4-C5 -91°; O3-C4-C5-O6 156°; C4-C5-N7-C8 -175°; C5-N7-C8-C9 178°; hydrogen bond N7-H···O3 2.11 Å; hydrogen bond N19-H···O6 2.24 Å | 0.087
4: C1-C2-O3-C4 62°; C2-O3-C4-C5 -82°; O3-C4-C5-O6 -23°; C4-C5-N7-C8 174°; C5-N7-C8-C9 4°; hydrogen bond N19-H···O6 2.04 Å | 0.121
5: C1-C2-O3-C4 166°; C2-O3-C4-C5 -74°; O3-C4-C5-O6 146°; C4-C5-N7-C8 -175°; C5-N7-C8-C9 -177° | 0.144